**Conformers, calculated (isolated molecules, atoms numbered as in the SMILES, hydrogens last, ±0.4 kJ/mol)**

N[C@]1(N(C#C[C@H]2CCNCCO2)c2cc[nH]c2)CCCN1

conformer: shape | ΔE (kJ/mol)
1: H22-N1-C2-N3 -57°; N1-C2-N3-C4 -177°; C2-N3-C13-C14 66° | 0.00
2: H22-N1-C2-N3 -51°; N1-C2-N3-C4 174°; C2-N3-C13-C14 78° | 1.27
3: H22-N1-C2-N3 -53°; N1-C2-N3-C4 -173°; C2-N3-C13-C14 75° | 2.86
4: H22-N1-C2-N3 67°; N1-C2-N3-C4 -30°; C2-N3-C13-C14 134° | 3.57
5: H22-N1-C2-N3 61°; N1-C2-N3-C4 -88°; C2-N3-C13-C14 -147° | 4.68

N[C@]1(N(C#C[C@@H]2CCNCCO2)c2cc[nH]c2)CCCN1

1: H22-N1-C2-N3 61°; N1-C2-N3-C4 -63°; C2-N3-C13-C14 -60° | 0.00
2: H22-N1-C2-N3 -170°; N1-C2-N3-C4 72°; C2-N3-C13-C14 55° | 2.31
3: H22-N1-C2-N3 -61°; N1-C2-N3-C4 20°; C2-N3-C13-C14 -174° | 11.48
4: H22-N1-C2-N3 170°; N1-C2-N3-C4 -174°; C2-N3-C13-C14 -75° | 16.61
5: H22-N1-C2-N3 -178°; N1-C2-N3-C4 45°; C2-N3-C13-C14 -93° | 23.12